# Conformers, calculated (gas phase, atoms numbered as in the SMILES, hydrogens last, ±0.004 eV)

## O=C(Nc1ccccc1)N[C@]12CCC[C@H]1CS2

conformer: shape | relative energy (eV)
1: O1-C2-N3-C4 2°; C2-N3-C4-C5 -170°; O1-C2-N10-C11 -152°; C2-N10-C11-C12 164° | 0.000
2: O1-C2-N3-C4 1°; C2-N3-C4-C5 -169°; O1-C2-N10-C11 -7°; C2-N10-C11-C12 72° | 0.045
3: O1-C2-N3-C4 4°; C2-N3-C4-C5 -3°; O1-C2-N10-C11 -8°; C2-N10-C11-C12 72° | 0.046
4: O1-C2-N3-C4 175°; C2-N3-C4-C5 52°; O1-C2-N10-C11 -8°; C2-N10-C11-C12 72° | 0.046
5: O1-C2-N3-C4 -3°; C2-N3-C4-C5 178°; O1-C2-N10-C11 10°; C2-N10-C11-C12 -67° | 0.082

## C[C@H]1N[C@H](P(C)C)OC[C@H]1S(=O)(=O)[C@H]1CCSCOC1

1: N3-C4-P5-C6 74°; C9-C10-S11-O12 25°; C10-S11-C14-C15 -72°; C1 on C2 axial; P5 on C4 equatorial; S11 on C10 equatorial | 0.000
2: N3-C4-P5-C6 -70°; C9-C10-S11-O12 60°; C10-S11-C14-C15 60°; C1 on C2 axial; P5 on C4 equatorial; S11 on C10 equatorial | 0.088
3: N3-C4-P5-C6 176°; C9-C10-S11-O12 -66°; C10-S11-C14-C15 145°; C1 on C2 axial; P5 on C4 equatorial; S11 on C10 equatorial | 0.092
4: N3-C4-P5-C6 -71°; C9-C10-S11-O12 155°; C10-S11-C14-C15 57°; C1 on C2 axial; P5 on C4 equatorial; S11 on C10 equatorial | 0.102
5: N3-C4-P5-C6 77°; C9-C10-S11-O12 -71°; C10-S11-C14-C15 65°; C1 on C2 axial; P5 on C4 equatorial; S11 on C10 equatorial | 0.169

## C[C@H]1N[C@H](P(C)C)OC[C@H]1S(=O)(=O)[C@@H]1CCSCOC1

1: N3-C4-P5-C6 177°; C9-C10-S11-O12 -1°; C10-S11-C14-C15 62°; C1 on C2 axial; P5 on C4 equatorial; S11 on C10 equatorial | 0.000
2: N3-C4-P5-C6 -70°; C9-C10-S11-O12 44°; C10-S11-C14-C15 85°; C1 on C2 axial; P5 on C4 equatorial; S11 on C10 equatorial | 0.021
3: N3-C4-P5-C6 175°; C9-C10-S11-O12 40°; C10-S11-C14-C15 -65°; C1 on C2 axial; P5 on C4 equatorial; S11 on C10 equatorial | 0.071
4: N3-C4-P5-C6 176°; C9-C10-S11-O12 164°; C10-S11-C14-C15 -89°; C1 on C2 axial; P5 on C4 equatorial; S11 on C10 equatorial | 0.090
5: N3-C4-P5-C6 176°; C9-C10-S11-O12 164°; C10-S11-C14-C15 -91°; C1 on C2 axial; P5 on C4 equatorial; S11 on C10 equatorial | 0.121

## C[C@H]1N[C@@H](P(C)C)OC[C@H]1S(=O)(=O)[C@H]1CCSCOC1

1: N3-C4-P5-C6 81°; C9-C10-S11-O12 -172°; C10-S11-C14-C15 152°; C1 on C2 equatorial; P5 on C4 equatorial; S11 on C10 axial | 0.000
2: N3-C4-P5-C6 78°; C9-C10-S11-O12 -178°; C10-S11-C14-C15 81°; C1 on C2 equatorial; P5 on C4 equatorial; S11 on C10 axial | 0.028
3: N3-C4-P5-C6 -78°; C9-C10-S11-O12 38°; C10-S11-C14-C15 160° | 0.049
4: N3-C4-P5-C6 -179°; C9-C10-S11-O12 174°; C10-S11-C14-C15 162° | 0.196
5: N3-C4-P5-C6 59°; C9-C10-S11-O12 156°; C10-S11-C14-C15 57° | 0.286

## O=CN1CC[C@H]2CCC[C@](Br)(NO)O[C@H]21

1: O1-C2-N3-C4 -172°; C9-C10-N12-O13 173°; C10-N12-O13-H29 93°; hydrogen bond O13-H···O1 1.86 Å | 0.000
2: O1-C2-N3-C4 177°; C9-C10-N12-O13 -70°; C10-N12-O13-H29 -68°; hydrogen bond O13-H···O1 1.85 Å | 0.084
3: O1-C2-N3-C4 -180°; C9-C10-N12-O13 62°; C10-N12-O13-H29 55° | 0.094
4: O1-C2-N3-C4 -167°; C9-C10-N12-O13 -57°; C10-N12-O13-H29 -95°; hydrogen bond O13-H···O1 1.98 Å | 0.170
5: O1-C2-N3-C4 -4°; C9-C10-N12-O13 63°; C10-N12-O13-H29 -125° | 0.179

## O=CN1CC[C@H]2CCC[C@](Br)(NO)O[C@@H]21

1: O1-C2-N3-C4 9°; C9-C10-N12-O13 61°; C10-N12-O13-H29 52° | 0.000
2: O1-C2-N3-C4 7°; C9-C10-N12-O13 59°; C10-N12-O13-H29 54° | 0.080
3: O1-C2-N3-C4 8°; C9-C10-N12-O13 66°; C10-N12-O13-H29 -126° | 0.102
4: O1-C2-N3-C4 -162°; C9-C10-N12-O13 63°; C10-N12-O13-H29 51° | 0.131
5: O1-C2-N3-C4 6°; C9-C10-N12-O13 174°; C10-N12-O13-H29 100° | 0.162